Geometry (calculated, gas phase, Å, at the energy minimum)

24
C7H12O3S2
H 0.0491 2.3076 -1.3055
C -0.7093 1.7258 -1.8232
O 2.0029 1.6566 2.2939
H 0.6700 -2.1935 -2.8582
H 1.3144 -0.6264 1.3689
H -0.2805 1.1055 -2.6056
O -2.4579 -0.1399 -1.3559
C -0.2134 -0.3736 -0.0652
H -0.9666 -2.1658 -1.0046
H 1.5522 -0.7773 -2.1144
S -1.5198 0.6830 -0.6539
C 0.9530 -1.6632 -1.9625
H 1.0973 -3.5175 -0.7465
S 0.6163 1.6169 1.7743
H -1.4591 1.0561 2.8013
C 1.2079 -2.4453 -0.7080
H -0.3980 2.0605 3.8377
C -0.0455 -1.6320 -0.8237
H -0.0463 0.3213 3.6532
C 0.5267 0.0110 0.9778
H -1.4819 2.3749 -2.2300
H 1.9929 -2.0926 -0.0572
O -1.9573 1.5009 0.4420
C -0.4470 1.2071 3.1652
SMILES: C[S@@](=O)/C=C(/C1CC1)S(C)(=O)=O